**Conformers of C[C@H]1CSC[C@H]2C[C@](C)(F)CC[C@H]21, computed (gas phase, atoms numbered as in the SMILES, hydrogens last, machine-learned potential, ±0.1 kcal/mol)**

| conformer | shape | ΔE (kcal/mol) |
| --- | --- | --- |
| 1 | differs in other angles | 0.00 |
| 2 | differs in other angles | 1.76 |
| 3 | differs in other angles | 3.48 |
| 4 | differs in other angles | 3.78 |
| 5 | differs in other angles | 4.93 |